Geometry (calculated, isolated molecules, Å, at the energy minimum):

**CC(=O)[C@H](OC(F)(F)F)[C@@H](C)c1cnc(C(F)(F)F)nc1/C=N\O, C12H11F6N3O3**

35
CC(=O)[C@H](OC(F)(F)F)[C@@H](C)c1cnc(C(F)(F)F)nc1/C=N\O
H 1.406 -0.382 -1.231
O 2.023 -0.060 0.728
H 0.243 -1.156 2.296
H -0.547 -1.672 -0.610
C -0.272 -1.704 1.509
O 1.579 -2.981 -1.247
C -2.024 -0.192 -2.098
C -0.822 0.310 0.095
C -2.522 4.125 -0.184
C -0.645 1.274 1.086
C 3.101 -2.623 0.561
F 3.417 1.498 1.254
H -0.039 1.064 1.956
F -3.853 4.043 -0.242
C 1.349 -0.866 -0.255
H -1.854 0.176 -3.101
N -2.176 1.916 -1.050
C -1.653 0.690 -0.963
C -0.121 -1.022 0.151
F 3.779 0.393 -0.564
F -2.104 4.709 -1.309
H 3.967 -1.982 0.400
H -3.374 -2.523 -0.844
C -1.909 2.741 -0.047
N -1.188 2.492 1.035
C 2.831 0.894 0.240
H -1.327 -1.772 1.766
N -2.631 -1.314 -2.039
O -2.884 -1.706 -0.722
H 0.132 -2.715 1.476
F -2.203 4.913 0.831
H 2.780 -2.469 1.590
H 3.369 -3.661 0.392
F 2.169 1.806 -0.475
C 2.003 -2.244 -0.387

Rotational constants (GHz): 0.340, 0.162, 0.125

**CC(=O)[C@H](OCCO)S(=O)(=O)c1conn1, C7H10N2O6S**

26
CC(=O)[C@H](OCCO)S(=O)(=O)c1conn1
O -0.760 -2.254 2.459
C -1.713 -2.121 1.438
C 2.720 -0.138 -1.824
O 0.103 0.498 1.983
O -0.143 -0.179 -2.798
O -0.109 -1.125 -0.091
H -0.868 2.824 1.986
C -0.748 2.473 0.966
H -2.410 -2.954 1.528
H -0.188 -1.479 2.409
C -0.626 0.145 -0.242
H 2.664 -1.017 -2.439
C -1.078 -2.168 0.066
H -1.829 -2.098 -0.727
N 2.421 1.686 -0.634
S 0.080 0.797 -1.780
C 1.786 0.763 -1.433
H -0.514 -3.089 -0.052
H 0.049 3.035 0.479
H -2.294 -1.197 1.554
O 3.884 0.210 -1.311
O -0.343 2.151 -1.937
N 3.634 1.412 -0.533
H -1.704 0.162 -0.454
H -1.651 2.637 0.383
C -0.365 1.026 1.002

Rotational constants (GHz): 0.675, 0.366, 0.356

**CC(=O)[C@H](Oc1cccc(O)c1)c1cccc2c(C)nsc12, C17H15NO3S**

37
CC(=O)[C@H](Oc1cccc(O)c1)c1cccc2c(C)nsc12
H -0.229 2.295 -2.444
C 2.322 1.931 3.411
O 2.435 1.543 -1.318
C -2.284 -0.234 -3.372
C 1.825 0.686 -0.722
H 1.976 2.272 1.337
C -2.112 -1.056 -2.250
C -1.272 -0.657 -1.195
C 0.452 -0.120 3.249
C 1.083 0.162 4.447
C 0.769 0.642 2.123
H 2.512 1.402 5.483
S -1.303 -1.897 0.011
C -2.689 -2.347 -1.978
C -1.612 0.970 -3.426
O 3.226 2.949 3.418
C -0.578 0.563 -1.258
C 1.702 1.668 2.189
C -0.765 1.357 -2.377
H -4.522 -2.459 -3.070
C 2.343 -0.704 -0.493
H -3.155 -3.227 -3.868
O 0.102 0.298 0.981
H 0.342 2.077 -0.059
H -2.933 -0.544 -4.180
H 0.843 -0.422 5.324
H 1.605 -1.438 -0.817
H 2.504 -0.863 0.574
H -3.911 -4.009 -2.469
H 3.276 -0.833 -1.031
C 2.022 1.187 4.543
C 0.409 0.997 -0.206
H -1.730 1.621 -4.279
H -0.280 -0.909 3.159
N -2.337 -2.885 -0.842
C -3.625 -3.055 -2.900
H 3.587 3.039 4.303

Rotational constants (GHz): 0.547, 0.161, 0.136

**CC(=O)[C@H](Oc1ncsn1)c1nc(NN)cnc1P(C)C, C11H15N6O2PS**

36
CC(=O)[C@H](Oc1ncsn1)c1nc(NN)cnc1P(C)C
H -3.744 -0.216 -0.817
C -1.088 0.645 0.388
C 2.647 -0.079 -1.059
O -1.685 -1.687 -1.628
C -2.170 3.150 -0.182
O 1.724 -0.984 -1.389
H 2.841 -1.756 2.723
P -2.035 1.487 -0.944
C 0.166 -2.703 -2.744
H -4.441 1.380 -1.140
N 1.981 -2.172 3.057
C 0.338 -0.566 2.326
H -2.874 3.742 -0.766
N 2.317 1.238 -0.909
H 0.896 -3.262 -2.162
H -1.032 0.481 3.653
H 3.454 2.948 -0.442
C -0.500 -1.684 -1.869
H 0.717 -2.208 -3.543
N -1.439 0.874 1.675
C -0.747 0.286 2.625
C -3.704 0.837 -0.548
N 1.089 -1.118 3.338
C 0.368 -0.557 -1.300
H 0.613 -1.244 4.214
C -0.033 -0.216 0.116
C 3.417 1.885 -0.617
S 4.773 0.862 -0.549
H -2.510 3.088 0.851
H 1.613 -2.697 2.269
H -1.200 3.645 -0.215
N 0.677 -0.827 1.075
N 3.888 -0.477 -0.906
H -3.927 0.959 0.512
H 0.200 0.315 -1.939
H -0.589 -3.367 -3.152

Rotational constants (GHz): 0.329, 0.204, 0.187